Bond dissociation enthalpy by substituent (computed, isolated molecules, 298.15 K, ±2 kJ/mol):

| substituent | molecule | product | bond dissociation enthalpy (kJ/mol) |
| --- | --- | --- | --- |
| chloro | ClCCOc1ccccc1 | ClC[CH]Oc1ccccc1 + [H] | 394.2 |
| methylthio | CSCCOc1ccccc1 | CSC[CH]Oc1ccccc1 + [H] | 395.1 |
| acetoxy | CC(=O)OCCOc1ccccc1 | CC(=O)OC[CH]Oc1ccccc1 + [H] | 399.1 |
| H | CCOc1ccccc1 | C[CH]Oc1ccccc1 + [H] | 402.0 |
| formyl | O=CCCOc1ccccc1 | O=CC[CH]Oc1ccccc1 + [H] | 403.2 |
| hydroxymethyl | OCCCOc1ccccc1 | OCC[CH]Oc1ccccc1 + [H] | 403.7 |
| phenyl | c1ccc(CCOc2ccccc2)cc1 | [CH](Cc1ccccc1)Oc1ccccc1 + [H] | 404.1 |
| amino | NCCOc1ccccc1 | NC[CH]Oc1ccccc1 + [H] | 404.3 |
| carboxy | O=C(O)CCOc1ccccc1 | O=C(O)C[CH]Oc1ccccc1 + [H] | 404.8 |

| substituent | molecule | product | bond dissociation enthalpy (kJ/mol) |
| --- | --- | --- | --- |
| vinyl | C=CCC(O)CC(=O)O | C=C[CH]C(O)CC(=O)O + [H] | 365.6 |
| phenyl | O=C(O)CC(O)Cc1ccccc1 | O=C(O)CC(O)[CH]c1ccccc1 + [H] | 376.9 |
| ethynyl | C#CCC(O)CC(=O)O | C#C[CH]C(O)CC(=O)O + [H] | 380.2 |
| formyl | O=CCC(O)CC(=O)O | O=C[CH]C(O)CC(=O)O + [H] | 385.1 |
| dimethylamino | CN(C)CC(O)CC(=O)O | CN(C)[CH]C(O)CC(=O)O + [H] | 395.6 |
| methylthio | CSCC(O)CC(=O)O | CS[CH]C(O)CC(=O)O + [H] | 395.7 |
| cyano | N#CCC(O)CC(=O)O | N#C[CH]C(O)CC(=O)O + [H] | 396.1 |
| acetyl | CC(=O)CC(O)CC(=O)O | CC(=O)[CH]C(O)CC(=O)O + [H] | 396.6 |
| amino | NCC(O)CC(=O)O | N[CH]C(O)CC(=O)O + [H] | 397.2 |
| hydroxy | O=C(O)CC(O)CO | O=C(O)CC(O)[CH]O + [H] | 397.7 |
| mercapto | O=C(O)CC(O)CS | O=C(O)CC(O)[CH]S + [H] | 399.1 |
| carboxy | O=C(O)CC(O)CC(=O)O | O=C(O)[CH]C(O)CC(=O)O + [H] | 400.3 |
| methoxy | COCC(O)CC(=O)O | CO[CH]C(O)CC(=O)O + [H] | 405.3 |
| methoxycarbonyl | COC(=O)CC(O)CC(=O)O | COC(=O)[CH]C(O)CC(=O)O + [H] | 405.6 |
| carbamoyl | NC(=O)CC(O)CC(=O)O | NC(=O)[CH]C(O)CC(=O)O + [H] | 407.7 |
| acetamido | CC(=O)NCC(O)CC(=O)O | CC(=O)N[CH]C(O)CC(=O)O + [H] | 407.8 |
| chloro | O=C(O)CC(O)CCl | O=C(O)CC(O)[CH]Cl + [H] | 410.4 |
| nitro | O=C(O)CC(O)C[N+](=O)[O-] | O=C(O)CC(O)[CH][N+](=O)[O-] + [H] | 410.7 |
| cyclopropyl | O=C(O)CC(O)CC1CC1 | O=C(O)CC(O)[CH]C1CC1 + [H] | 411.9 |
| isopropyl | CC(C)CC(O)CC(=O)O | CC(C)[CH]C(O)CC(=O)O + [H] | 414.1 |
| acetoxy | CC(=O)OCC(O)CC(=O)O | CC(=O)O[CH]C(O)CC(=O)O + [H] | 416.4 |
| tert-butyl | CC(C)(C)CC(O)CC(=O)O | CC(C)(C)[CH]C(O)CC(=O)O + [H] | 416.6 |
| bromo | O=C(O)CC(O)CBr | O=C(O)CC(O)[CH]Br + [H] | 418.7 |
| methyl | CCC(O)CC(=O)O | C[CH]C(O)CC(=O)O + [H] | 419.4 |
| benzyl | O=C(O)CC(O)CCc1ccccc1 | O=C(O)CC(O)[CH]Cc1ccccc1 + [H] | 421.5 |
| ethyl | CCCC(O)CC(=O)O | CC[CH]C(O)CC(=O)O + [H] | 422.3 |
| aminomethyl | NCCC(O)CC(=O)O | NC[CH]C(O)CC(=O)O + [H] | 423.5 |
| fluoro | O=C(O)CC(O)CF | O=C(O)CC(O)[CH]F + [H] | 424.5 |
| hydroxymethyl | O=C(O)CC(O)CCO | O=C(O)CC(O)[CH]CO + [H] | 426.0 |
| methylsulfonyl | CS(=O)(=O)CC(O)CC(=O)O | CS(=O)(=O)[CH]C(O)CC(=O)O + [H] | 429.1 |
| trifluoromethyl | O=C(O)CC(O)CC(F)(F)F | O=C(O)CC(O)[CH]C(F)(F)F + [H] | 430.3 |
| H | CC(O)CC(=O)O | [CH2]C(O)CC(=O)O + [H] | 430.8 |

| substituent | molecule | product | bond dissociation enthalpy (kJ/mol) |
| --- | --- | --- | --- |
| carbamoyl | CN(C)c1ccc(C(N)=O)cc1 | CN(C)c1c[c]c(C(N)=O)cc1 + [H] | 461.6 |
| dimethylamino | CN(C)c1ccc(N(C)C)cc1 | CN(C)c1[c]cc(N(C)C)cc1 + [H] | 463.5 |
| tert-butyl | CN(C)c1ccc(C(C)(C)C)cc1 | CN(C)c1c[c]c(C(C)(C)C)cc1 + [H] | 464.1 |
| dimethylphosphino | CN(C)c1ccc(P(C)C)cc1 | CN(C)c1c[c]c(P(C)C)cc1 + [H] | 464.2 |
| acetyl | CC(=O)c1ccc(N(C)C)cc1 | CC(=O)c1[c]cc(N(C)C)cc1 + [H] | 465.9 |
| cyclopropyl | CN(C)c1ccc(C2CC2)cc1 | CN(C)c1c[c]c(C2CC2)cc1 + [H] | 467.0 |
| aminomethyl | CN(C)c1ccc(CN)cc1 | CN(C)c1c[c]c(CN)cc1 + [H] | 468.3 |
| methyl | Cc1ccc(N(C)C)cc1 | Cc1[c]cc(N(C)C)cc1 + [H] | 468.4 |
| 4-methylphenyl | Cc1ccc(-c2ccc(N(C)C)cc2)cc1 | Cc1ccc(-c2[c]cc(N(C)C)cc2)cc1 + [H] | 468.4 |
| ethyl | CCc1ccc(N(C)C)cc1 | CCc1[c]cc(N(C)C)cc1 + [H] | 468.6 |
| phenyl | CN(C)c1ccc(-c2ccccc2)cc1 | CN(C)c1c[c]c(-c2ccccc2)cc1 + [H] | 468.7 |
| isopropyl | CC(C)c1ccc(N(C)C)cc1 | CC(C)c1[c]cc(N(C)C)cc1 + [H] | 468.7 |
| fluoromethyl | CN(C)c1ccc(CF)cc1 | CN(C)c1c[c]c(CF)cc1 + [H] | 468.9 |
| H | CN(C)c1ccccc1 (dimethylaminobenzene) | CN(C)c1c[c]ccc1 + [H] | 469.0 |
| benzyl | CN(C)c1ccc(Cc2ccccc2)cc1 | CN(C)c1c[c]c(Cc2ccccc2)cc1 + [H] | 469.1 |
| methylthio | CSc1ccc(N(C)C)cc1 | CSc1[c]cc(N(C)C)cc1 + [H] | 469.2 |
| methoxy | COc1ccc(N(C)C)cc1 | COc1[c]cc(N(C)C)cc1 + [H] | 469.4 |
| hydroxymethyl | CN(C)c1ccc(CO)cc1 | CN(C)c1c[c]c(CO)cc1 + [H] | 469.6 |
| vinyl | C=Cc1ccc(N(C)C)cc1 | C=Cc1[c]cc(N(C)C)cc1 + [H] | 470.5 |
| acetamido | CC(=O)Nc1ccc(N(C)C)cc1 | CC(=O)Nc1[c]cc(N(C)C)cc1 + [H] | 470.6 |
| amino | CN(C)c1ccc(N)cc1 | CN(C)c1c[c]c(N)cc1 + [H] | 471.5 |
| hydroxy | CN(C)c1ccc(O)cc1 | CN(C)c1c[c]c(O)cc1 + [H] | 471.9 |
| formyl | CN(C)c1ccc(C=O)cc1 | CN(C)c1c[c]c(C=O)cc1 + [H] | 472.2 |
| mercapto | CN(C)c1ccc(S)cc1 | CN(C)c1c[c]c(S)cc1 + [H] | 472.3 |
| nitroamino | CN(C)c1ccc(N[N+](=O)[O-])cc1 | CN(C)c1c[c]c(N[N+](=O)[O-])cc1 + [H] | 473.5 |
| methoxycarbonyl | COC(=O)c1ccc(N(C)C)cc1 | COC(=O)c1[c]cc(N(C)C)cc1 + [H] | 473.6 |
| carboxy | CN(C)c1ccc(C(=O)O)cc1 | CN(C)c1c[c]c(C(=O)O)cc1 + [H] | 474.2 |
| ethynyl | C#Cc1ccc(N(C)C)cc1 | C#Cc1[c]cc(N(C)C)cc1 + [H] | 474.5 |
| bromo | CN(C)c1ccc(Br)cc1 | CN(C)c1c[c]c(Br)cc1 + [H] | 474.9 |
| acetoxy | CC(=O)Oc1ccc(N(C)C)cc1 | CC(=O)Oc1[c]cc(N(C)C)cc1 + [H] | 475.2 |
| trifluoromethyl | CN(C)c1ccc(C(F)(F)F)cc1 | CN(C)c1c[c]c(C(F)(F)F)cc1 + [H] | 475.4 |
| cyano | CN(C)c1ccc(C#N)cc1 | CN(C)c1c[c]c(C#N)cc1 + [H] | 476.6 |
| chloro | CN(C)c1ccc(Cl)cc1 | CN(C)c1c[c]c(Cl)cc1 + [H] | 476.7 |
| methylsulfonyl | CN(C)c1ccc(S(C)(=O)=O)cc1 | CN(C)c1c[c]c(S(C)(=O)=O)cc1 + [H] | 477.0 |
| methylsulfonyloxy | CN(C)c1ccc(OS(C)(=O)=O)cc1 | CN(C)c1c[c]c(OS(C)(=O)=O)cc1 + [H] | 477.4 |
| fluoro | CN(C)c1ccc(F)cc1 | CN(C)c1c[c]c(F)cc1 + [H] | 479.6 |
| sulfooxy | CN(C)c1ccc(OS(=O)(=O)O)cc1 | CN(C)c1c[c]c(OS(=O)(=O)O)cc1 + [H] | 480.2 |
| nitro | CN(C)c1ccc([N+](=O)[O-])cc1 | CN(C)c1c[c]c([N+](=O)[O-])cc1 + [H] | 481.4 |